Calculated positions (pm), a relaxed molecule. Atoms in the order of the SMILES, hydrogens last

## CC(=O)NC1=CC1

Bonds of each atom but hydrogen, with their lengths:
C1: C2 150.1, H8 108.9, H9 108.9, H10 108.4
C2: C1 150.1, O3 121.0, N4 138.6
O3: C2 121.0
N4: C2 138.6, C5 136.2, H11 100.6
C5: N4 136.2, C6 129.7, C7 148.6
C6: C5 129.7, C7 151.8, H12 107.2
C7: C5 148.6, C6 151.8, H13 108.6, H14 108.7

Double bonds: C2=O3, C5=C6

14
CC(=O)NC1=CC1
C -99.5 -25.0 166.3
C -64.4 -139.3 75.6
O -94.4 -254.7 96.4
N 7.7 -105.5 -37.9
C 45.9 20.2 -73.9
C 51.5 148.3 -54.7
C 118.6 94.8 -179.9
H -160.6 47.9 113.2
H -9.1 26.1 199.2
H -153.7 -64.2 251.6
H 31.7 -182.5 -98.1
H 28.5 235.7 2.9
H 227.0 88.9 -184.3
H 70.9 109.3 -276.5